Calculated bond dissociation enthalpies (isolated molecules, 298.15 K, some bonds left out, machine-learned potential, ±2 kJ/mol):

**COC(=O)CC=NCCc1ccccc1**

bond,radicals formed,bond dissociation enthalpy (kJ/mol)
C-C,[CH2]N=CCC(=O)OC + benzyl radical ([CH2]c1ccccc1),286.0
C-N,COC(=O)CC=[N] + [CH2]Cc1ccccc1,329.0
C-C,CO[C]=O + [CH2]C=NCCc1ccccc1,347.4
C-H,COC(=O)[CH]C=NCCc1ccccc1 + hydrogen atom ([H]),363.8
C-C,[CH2]C(=O)OC + [CH]=NCCc1ccccc1,366.5
C-O,methyl radical ([CH3]) + [O]C(=O)CC=NCCc1ccccc1,372.8
C-H,COC(=O)CC=N[CH]Cc1ccccc1 + hydrogen atom ([H]),373.1
C-H,COC(=O)CC=NC[CH]c1ccccc1 + hydrogen atom ([H]),380.9
C-H,COC(=O)C[C]=NCCc1ccccc1 + hydrogen atom ([H]),413.2
C-O,methoxy radical (C[O]) + O=[C]CC=NCCc1ccccc1,423.9
C-H,[CH2]OC(=O)CC=NCCc1ccccc1 + hydrogen atom ([H]),424.0
C-C,[CH2]CN=CCC(=O)OC + phenyl radical ([c]1ccccc1),440.9
C-H,COC(=O)CC=NCCc1c[c]ccc1 + hydrogen atom ([H]),473.9
C-H,COC(=O)CC=NCCc1cc[c]cc1 + hydrogen atom ([H]),476.9
C-H,COC(=O)CC=NCCc1[c]cccc1 + hydrogen atom ([H]),477.4

**CN(C)C1CCCCC1[N+](=O)[O-]**

bond,radicals formed,bond dissociation enthalpy (kJ/mol)
C-N,CN(C)C1[CH]CCCC1 + O=[N+][O-],266.2
C-N,methyl radical ([CH3]) + C[N]C1CCCCC1[N+](=O)[O-],321.2
C-N,C[N]C + O=[N+]([O-])C1[CH]CCCC1,329.3
C-H,CN(C)[C]1CCCCC1[N+](=O)[O-] + hydrogen atom ([H]),379.9
C-H,[CH2]N(C)C1CCCCC1[N+](=O)[O-] + hydrogen atom ([H]),385.9
C-H,CN(C)C1CCCC[C]1[N+](=O)[O-] + hydrogen atom ([H]),399.2
C-H,CN(C)C1CC[CH]CC1[N+](=O)[O-] + hydrogen atom ([H]),415.6
C-H,CN(C)C1[CH]CCCC1[N+](=O)[O-] + hydrogen atom ([H]),415.7
C-H,CN(C)C1C[CH]CCC1[N+](=O)[O-] + hydrogen atom ([H]),415.8
C-H,CN(C)C1CCC[CH]C1[N+](=O)[O-] + hydrogen atom ([H]),421.5

**Cc1cc(C#N)no1**

bond,radicals formed,bond dissociation enthalpy (kJ/mol)
C-H,[CH2]c1cc(C#N)no1 + hydrogen atom ([H]),379.9
C-C,methyl radical ([CH3]) + N#Cc1c[c]on1,479.3
C-H,Cc1[c]c(C#N)no1 + hydrogen atom ([H]),513.8
C-C,Cc1c[c]no1 + [C]#N,556.9

**C=Cc1ccc(F)s1**

bond,radicals formed,bond dissociation enthalpy (kJ/mol)
C-H,C=[C]c1ccc(F)s1 + hydrogen atom ([H]),428.3
C-H,[CH]=Cc1ccc(F)s1 + hydrogen atom ([H]),467.3
C-H,C=Cc1[c]cc(F)s1 + hydrogen atom ([H]),483.8
C-H,C=Cc1c[c]c(F)s1 + hydrogen atom ([H]),493.2
C-C,vinyl radical ([CH]=C) + Fc1cc[c]s1,512.3
C-F,C=Cc1cc[c]s1 + fluorine atom ([F]),519.4

**FC(F)c1cnnn1C=Nc1ccsn1**

bond,radicals formed,bond dissociation enthalpy (kJ/mol)
C-H,F[C](F)c1cnnn1C=Nc1ccsn1 + hydrogen atom ([H]),411.8
C-N,[N]=Cn1nncc1C(F)F + [c]1ccsn1,415.3
C-N,FC(F)C1=CN=N[N]1 + [CH]=Nc1ccsn1,427.0
C-F,fluorine atom ([F]) + F[CH]c1cnnn1C=Nc1ccsn1,440.7
C-H,FC(F)c1cnnn1[C]=Nc1ccsn1 + hydrogen atom ([H]),448.6
C-C,F[CH]F + [c]1cnnn1C=Nc1ccsn1,470.7
C-H,FC(F)c1cnnn1C=Nc1c[c]sn1 + hydrogen atom ([H]),491.7
C-H,FC(F)c1cnnn1C=Nc1[c]csn1 + hydrogen atom ([H]),492.5
C-H,FC(F)c1[c]nnn1C=Nc1ccsn1 + hydrogen atom ([H]),506.4

**CCc1cccc2cc(C(N)=O)[nH]c12**

bond,radicals formed,bond dissociation enthalpy (kJ/mol)
C-C,methyl radical ([CH3]) + [CH2]c1cccc2cc(C(N)=O)[nH]c12,320.2
C-H,C[CH]c1cccc2cc(C(N)=O)[nH]c12 + hydrogen atom ([H]),362.6
N-H,CCc1cccc2c1[N]C(C(N)=O)=C2 + hydrogen atom ([H]),380.6
C-N,CCc1cccc2cc([C]=O)[nH]c12 + amino radical ([NH2]),419.3
C-H,[CH2]Cc1cccc2cc(C(N)=O)[nH]c12 + hydrogen atom ([H]),423.1
N-H,CCc1cccc2cc(C([NH])=O)[nH]c12 + hydrogen atom ([H]),463.9
C-C,CCc1cccc2c[c][nH]c12 + N[C]=O,465.7
C-H,CCc1[c]ccc2cc(C(N)=O)[nH]c12 + hydrogen atom ([H]),472.4
C-H,CCc1c[c]cc2cc(C(N)=O)[nH]c12 + hydrogen atom ([H]),472.7
C-H,CCc1cc[c]c2cc(C(N)=O)[nH]c12 + hydrogen atom ([H]),474.4
C-H,CCc1cccc2[c]c(C(N)=O)[nH]c12 + hydrogen atom ([H]),497.8